# Reaction enthalpies from bond strengths (computed, isolated molecules, 298.15 K, bond dissociation enthalpies in kJ/mol, ±2 kJ/mol)

C1=C(c2ccco2)CC1 + N (ammonia) → Nc1ccco1 (2-aminofuran) + C1=CCC1; broken C-C in C1=C(c2ccco2)CC1 540, N-H in N (ammonia) 449; formed C-N in Nc1ccco1 (2-aminofuran) 464, C-H in C1=CCC1 467; ΔH 989 - 931 = 58 kJ/mol

C1=CC(c2ccco2)C1 + N (ammonia) → NC1C=CC1 + c1ccoc1 (furan); broken C-C in C1=CC(c2ccco2)C1 433, N-H in N (ammonia) 449; formed C-N in NC1C=CC1 327, C-H in c1ccoc1 (furan) 502; ΔH 882 - 829 = 53 kJ/mol